Calculated bonds broken and formed (gas phase, 298.15 K, bond dissociation enthalpies in kJ/mol, machine-learned potential, ±2 kJ/mol)

NCCCC(Br)CO + ammonia, N → NCCCC(N)CO + hydrogen bromide, Br; broken C-Br in NCCCC(Br)CO 293.8, N-H in ammonia, N 448.6; formed C-N in NCCCC(N)CO 352.6, Br-H in hydrogen bromide, Br 364.7; ΔH 742.4 - 717.3 = 25.1 kJ/mol